Computed reaction thermochemistry (isolated molecules, 298.15 K, machine-learned potential, ±4 kJ/mol):

| reaction | heat of reaction (kJ/mol) | Gibbs energy of reaction (kJ/mol) |
| --- | --- | --- |
| CC(=O)c1ccc2ccc(C=O)cc2n1 + CN → CN=Cc1ccc2ccc(C(C)=O)nc2c1 + O | -25.0 | -19.6 |
| CC(=O)c1ccc2ccc(C=O)cc2n1 + O[N+](=O)[O-] → CC(=O)c1nc2cc(C=O)ccc2cc1[N+](=O)[O-] + O | -87.3 | -81.3 |
| CC(=O)c1ccc2ccc(C=O)cc2n1 + C → CC=O + Cc1ccc2ccc(C=O)cc2n1 | 37.6 | 26.5 |
| CC(=O)c1ccc2ccc(C=O)cc2n1 + ClCl → CC(=O)c1ccc2ccc(C=O)c(Cl)c2n1 + Cl | -106.9 | -104.4 |
| CC(=O)c1ccc2ccc(C=O)cc2n1 + OO → CC(=O)c1ccc2ccc(C(=O)O)cc2n1 + O | -363.3 | -357.2 |
| CC(=O)c1ccc2ccc(C=O)cc2n1 + C#N → CC(O)(C#N)c1ccc2ccc(C=O)cc2n1 | -42.1 | 7.7 |
| CC(=O)c1ccc2ccc(C=O)cc2n1 + ClCl → CC(=O)c1nc2cc(C=O)ccc2cc1Cl + Cl | -94.8 | -93.1 |
| CC(=O)c1ccc2ccc(C=O)cc2n1 + CO → COC(O)c1ccc2ccc(C(C)=O)nc2c1 | -35.4 | 17.8 |